Bonds broken and formed, calculated (isolated molecules, 298.15 K, bond dissociation enthalpies in kcal/mol, ±0.5 kcal/mol)

NCc1cccc(C(N)=O)c1 + hydrogen sulfide, S -> NS + NCc1cccc(C=O)c1; broken N-C in NCc1cccc(C(N)=O)c1 98.1, S-H in hydrogen sulfide, S 90.9; formed N-S in NS 66.6, C-H in NCc1cccc(C=O)c1 90.8; ΔH 189.0 - 157.4 = 31.6 kcal/mol